Bond strengths, computed (isolated molecules, 298.15 K, ±0.6 kcal/mol):

**CC(=O)c1ncc(C(C)(C)C)cn1**

bond	radicals formed	bond dissociation enthalpy (kcal/mol)
C-H	CC(=O)c1n[c]c(C(C)(C)C)cn1 + hydrogen atom, [H]	105.1
C-H	[CH2]C(C)(C)c1cnc(C(C)=O)nc1 + hydrogen atom, [H]	102.5
C-C	CC(=O)c1nc[c]cn1 + tert-butyl radical, C[C](C)C	101.3
C-H	[CH2]C(=O)c1ncc(C(C)(C)C)cn1 + hydrogen atom, [H]	95.5
C-C	acetyl radical, C[C]=O + CC(C)(C)c1cn[c]nc1	91.4
C-C	methyl radical, [CH3] + CC(C)(C)c1cnc([C]=O)nc1	86.4
C-C	C[C](C)c1cnc(C(C)=O)nc1 + methyl radical, [CH3]	75.1

**CC(=O)c1ncc(C(C)C)cn1**

bond	radicals formed	bond dissociation enthalpy (kcal/mol)
C-H	CC(=O)c1n[c]c(C(C)C)cn1 + hydrogen atom, [H]	105.7
C-C	CC(=O)c1nc[c]cn1 + isopropyl radical, C[CH]C	103.5
C-H	[CH2]C(C)c1cnc(C(C)=O)nc1 + hydrogen atom, [H]	101.8
C-H	[CH2]C(=O)c1ncc(C(C)C)cn1 + hydrogen atom, [H]	95.5
C-C	acetyl radical, C[C]=O + CC(C)c1cn[c]nc1	91.4
C-C	methyl radical, [CH3] + CC(C)c1cnc([C]=O)nc1	86.4
C-H	C[C](C)c1cnc(C(C)=O)nc1 + hydrogen atom, [H]	85.8
C-C	C[CH]c1cnc(C(C)=O)nc1 + methyl radical, [CH3]	76.3

**CC(=O)c1ncc(CO)cn1**

bond	radicals formed	bond dissociation enthalpy (kcal/mol)
O-H	CC(=O)c1ncc(C[O])cn1 + hydrogen atom, [H]	105.7
C-H	CC(=O)c1n[c]c(CO)cn1 + hydrogen atom, [H]	105.3
C-C	CC(=O)c1nc[c]cn1 + [CH2]O	100.6
C-H	[CH2]C(=O)c1ncc(CO)cn1 + hydrogen atom, [H]	95.6
C-C	acetyl radical, C[C]=O + OCc1cn[c]nc1	91.1
C-C	methyl radical, [CH3] + O=[C]c1ncc(CO)cn1	86.4
C-H	CC(=O)c1ncc([CH]O)cn1 + hydrogen atom, [H]	81.4
C-O	[CH2]c1cnc(C(C)=O)nc1 + hydroxyl radical, [OH]	80.2

**CC(=O)c1ncc(Cc2ccccc2)cn1**

bond	radicals formed	bond dissociation enthalpy (kcal/mol)
C-H	CC(=O)c1ncc(Cc2cc[c]cc2)cn1 + hydrogen atom, [H]	113.1
C-H	CC(=O)c1ncc(Cc2c[c]ccc2)cn1 + hydrogen atom, [H]	112.8
C-H	CC(=O)c1ncc(Cc2[c]cccc2)cn1 + hydrogen atom, [H]	112.7
C-H	CC(=O)c1n[c]c(Cc2ccccc2)cn1 + hydrogen atom, [H]	105.7
C-H	[CH2]C(=O)c1ncc(Cc2ccccc2)cn1 + hydrogen atom, [H]	95.5
C-C	CC(=O)c1nc[c]cn1 + benzyl radical, [CH2]c1ccccc1	93.1
C-C	acetyl radical, C[C]=O + [c]1ncc(Cc2ccccc2)cn1	91.4
C-C	[CH2]c1cnc(C(C)=O)nc1 + phenyl radical, [c]1ccccc1	90.3
C-C	methyl radical, [CH3] + O=[C]c1ncc(Cc2ccccc2)cn1	86.5
C-H	CC(=O)c1ncc([CH]c2ccccc2)cn1 + hydrogen atom, [H]	82.6